Bond strengths (computed, gas phase, 298.15 K, ±0.5 kcal/mol)

CC#CCCC(Br)CN:

| bond | radicals formed | bond dissociation enthalpy (kcal/mol) |
| --- | --- | --- |
| C-Br | CC#CCC[CH]CN + bromine atom ([Br]) | 73.3 |
| C-C | [CH2]C#CC + [CH2]C(Br)CN | 76.7 |
| C-C | CC#CCC[CH]Br + [CH2]N | 83.4 |
| C-N | [CH2]C(Br)CCC#CC + amino radical ([NH2]) | 85.0 |
| C-H | CC#CCCC(Br)[CH]N + hydrogen atom ([H]) | 87.2 |
| C-H | CC#C[CH]CC(Br)CN + hydrogen atom ([H]) | 89.1 |
| C-H | [CH2]C#CCCC(Br)CN + hydrogen atom ([H]) | 91.2 |
| C-C | [CH2]CC#CC + NC[CH]Br | 91.2 |
| C-H | CC#CC[CH]C(Br)CN + hydrogen atom ([H]) | 97.2 |
| C-H | CC#CCC[C](Br)CN + hydrogen atom ([H]) | 97.4 |
| N-H | CC#CCCC(Br)C[NH] + hydrogen atom ([H]) | 100.5 |
| C-C | [C]#CC + [CH2]CC(Br)CN | 125.4 |
| C-C | methyl radical ([CH3]) + [C]#CCCC(Br)CN | 125.5 |

CC(=O)OCCCCCC(C)C:

| bond | radicals formed | bond dissociation enthalpy (kcal/mol) |
| --- | --- | --- |
| C-C | [CH2]CCCCOC(C)=O + isopropyl radical (C[CH]C) | 87.3 |
| C-C | C[CH]CCCCCOC(C)=O + methyl radical ([CH3]) | 87.9 |
| C-C | [CH2]CCCOC(C)=O + [CH2]C(C)C | 88.8 |
| C-C | [CH2]CCOC(C)=O + [CH2]CC(C)C | 89.1 |
| C-O | CC([O])=O + [CH2]CCCCC(C)C | 89.3 |
| C-C | [CH2]OC(C)=O + [CH2]CCCC(C)C | 89.5 |
| C-C | [CH2]COC(C)=O + [CH2]CCC(C)C | 90.2 |
| C-C | methyl radical ([CH3]) + CC(C)CCCCCO[C]=O | 93.9 |
| C-H | C[C](C)CCCCCOC(C)=O + hydrogen atom ([H]) | 96.7 |
| C-H | CC(=O)OCCC[CH]CC(C)C + hydrogen atom ([H]) | 97.8 |
| C-H | CC(=O)O[CH]CCCCC(C)C + hydrogen atom ([H]) | 98.0 |
| C-H | [CH2]C(=O)OCCCCCC(C)C + hydrogen atom ([H]) | 98.5 |
| C-H | CC(=O)OCCCC[CH]C(C)C + hydrogen atom ([H]) | 99.1 |
| C-H | CC(=O)OCC[CH]CCC(C)C + hydrogen atom ([H]) | 99.2 |
| C-H | CC(=O)OC[CH]CCCC(C)C + hydrogen atom ([H]) | 99.8 |
| C-O | acetyl radical (C[C]=O) + CC(C)CCCCC[O] | 99.9 |
| C-H | [CH2]C(C)CCCCCOC(C)=O + hydrogen atom ([H]) | 101.7 |

C#CC1CCCC(C(=O)O)C1:

| bond | radicals formed | bond dissociation enthalpy (kcal/mol) |
| --- | --- | --- |
| C-H | C#C[C]1CCCC(C(=O)O)C1 + hydrogen atom ([H]) | 87.4 |
| C-H | C#CC1CCC[C](C(=O)O)C1 + hydrogen atom ([H]) | 91.1 |
| C-C | C#CC1C[CH]CCC1 + O=[C]O | 91.8 |
| C-H | C#CC1C[CH]CC(C(=O)O)C1 + hydrogen atom ([H]) | 99.4 |
| C-H | C#CC1CC[CH]C(C(=O)O)C1 + hydrogen atom ([H]) | 99.7 |
| C-H | C#CC1[CH]CCC(C(=O)O)C1 + hydrogen atom ([H]) | 100.5 |
| C-H | C#CC1[CH]C(C(=O)O)CCC1 + hydrogen atom ([H]) | 101.0 |
| C-O | C#CC1CCCC([C]=O)C1 + hydroxyl radical ([OH]) | 109.2 |
| O-H | C#CC1CCCC(C([O])=O)C1 + hydrogen atom ([H]) | 109.4 |
| C-C | [C]#C + O=C(O)C1C[CH]CCC1 | 124.4 |
| C-H | [C]#CC1CCCC(C(=O)O)C1 + hydrogen atom ([H]) | 132.9 |

C#Cc1ccc2c(N(C)C)c[nH]c2c1:

| bond | radicals formed | bond dissociation enthalpy (kcal/mol) |
| --- | --- | --- |
| C-N | C#Cc1ccc2c([N]C)c[nH]c2c1 + methyl radical ([CH3]) | 64.9 |
| N-H | C#Cc1ccc2c(c1)[N]C=C2N(C)C + hydrogen atom ([H]) | 80.3 |
| C-H | C#Cc1ccc2c(N([CH2])C)c[nH]c2c1 + hydrogen atom ([H]) | 92.1 |
| C-N | C#Cc1ccc2[c]c[nH]c2c1 + C[N]C | 99.8 |
| C-H | C#Cc1ccc2c(N(C)C)[c][nH]c2c1 + hydrogen atom ([H]) | 109.7 |
| C-H | C#Cc1c[c]c2c(N(C)C)c[nH]c2c1 + hydrogen atom ([H]) | 112.6 |
| C-H | C#Cc1[c]cc2c(N(C)C)c[nH]c2c1 + hydrogen atom ([H]) | 114.3 |
| C-H | C#Cc1[c]c2[nH]cc(N(C)C)c2cc1 + hydrogen atom ([H]) | 114.7 |
| C-H | [C]#Cc1ccc2c(N(C)C)c[nH]c2c1 + hydrogen atom ([H]) | 127.4 |
| C-C | [C]#C + CN(C)c1c[nH]c2c[c]ccc12 | 140.5 |

Cc1ccc2ccc(C(=O)O)nc2c1:

| bond | radicals formed | bond dissociation enthalpy (kcal/mol) |
| --- | --- | --- |
| C-H | [CH2]c1ccc2ccc(C(=O)O)nc2c1 + hydrogen atom ([H]) | 89.4 |
| C-C | Cc1ccc2cc[c]nc2c1 + O=[C]O | 102.0 |
| C-C | methyl radical ([CH3]) + O=C(O)c1ccc2cc[c]cc2n1 | 104.4 |
| O-H | Cc1ccc2ccc(C([O])=O)nc2c1 + hydrogen atom ([H]) | 112.9 |
| C-H | Cc1ccc2[c]cc(C(=O)O)nc2c1 + hydrogen atom ([H]) | 112.9 |
| C-O | Cc1ccc2ccc([C]=O)nc2c1 + hydroxyl radical ([OH]) | 112.9 |
| C-H | Cc1[c]cc2ccc(C(=O)O)nc2c1 + hydrogen atom ([H]) | 113.0 |
| C-H | Cc1c[c]c2ccc(C(=O)O)nc2c1 + hydrogen atom ([H]) | 113.2 |
| C-H | Cc1[c]c2nc(C(=O)O)ccc2cc1 + hydrogen atom ([H]) | 115.0 |
| C-H | Cc1ccc2c[c]c(C(=O)O)nc2c1 + hydrogen atom ([H]) | 116.0 |

NCc1cocc1CO:

| bond | radicals formed | bond dissociation enthalpy (kcal/mol) |
| --- | --- | --- |
| C-N | amino radical ([NH2]) + [CH2]c1cocc1CO | 78.0 |
| C-H | NCc1cocc1[CH]O + hydrogen atom ([H]) | 83.7 |
| C-H | N[CH]c1cocc1CO + hydrogen atom ([H]) | 85.7 |
| C-O | [CH2]c1cocc1CN + hydroxyl radical ([OH]) | 86.3 |
| N-H | [NH]Cc1cocc1CO + hydrogen atom ([H]) | 101.7 |
| C-C | [CH2]N + OCc1[c]coc1 | 107.1 |
| O-H | NCc1cocc1C[O] + hydrogen atom ([H]) | 108.9 |
| C-C | NCc1[c]coc1 + [CH2]O | 110.6 |
| C-H | NCc1[c]occ1CO + hydrogen atom ([H]) | 119.5 |
| C-H | NCc1co[c]c1CO + hydrogen atom ([H]) | 119.9 |

FC(F)(F)c1ccc(C2C=CCCC2CCl)cc1:

| bond | radicals formed | bond dissociation enthalpy (kcal/mol) |
| --- | --- | --- |
| C-H | FC(F)(F)c1ccc([C]2C=CCCC2CCl)cc1 + hydrogen atom ([H]) | 78.5 |
| C-H | FC(F)(F)c1ccc(C2C=C[CH]CC2CCl)cc1 + hydrogen atom ([H]) | 84.0 |
| C-Cl | [CH2]C1CCC=CC1c1ccc(C(F)(F)F)cc1 + chlorine atom ([Cl]) | 85.9 |
| C-C | FC(F)(F)c1cc[c]cc1 + ClCC1[CH]C=CCC1 | 88.8 |
| C-C | FC(F)(F)c1ccc(C2[CH]CCC=C2)cc1 + [CH2]Cl | 89.4 |
| C-H | FC(F)(F)c1ccc(C2C=CCC[C]2CCl)cc1 + hydrogen atom ([H]) | 96.1 |
| C-H | FC(F)(F)c1ccc(C2C=CCCC2[CH]Cl)cc1 + hydrogen atom ([H]) | 98.1 |
| C-H | FC(F)(F)c1ccc(C2C=CC[CH]C2CCl)cc1 + hydrogen atom ([H]) | 99.2 |
| C-H | FC(F)(F)c1ccc(C2C=[C]CCC2CCl)cc1 + hydrogen atom ([H]) | 109.7 |
| C-H | FC(F)(F)c1ccc(C2[C]=CCCC2CCl)cc1 + hydrogen atom ([H]) | 110.2 |
| C-C | F[C](F)F + ClCC1CCC=CC1c1cc[c]cc1 | 110.9 |
| C-H | FC(F)(F)c1c[c]c(C2C=CCCC2CCl)cc1 + hydrogen atom ([H]) | 113.7 |
| C-H | FC(F)(F)c1[c]cc(C2C=CCCC2CCl)cc1 + hydrogen atom ([H]) | 114.0 |
| C-F | fluorine atom ([F]) + F[C](F)c1ccc(C2C=CCCC2CCl)cc1 | 119.5 |

CSN1CCC(NC(C)=O)C1:

| bond | radicals formed | bond dissociation enthalpy (kcal/mol) |
| --- | --- | --- |
| C-S | methyl radical ([CH3]) + CC(=O)NC1CCN([S])C1 | 56.3 |
| N-S | C[S] + CC(=O)NC1CC[N]C1 | 59.2 |
| C-C | CSN1CCC(N[C]=O)C1 + methyl radical ([CH3]) | 87.8 |
| C-H | CSN1[CH]C(NC(C)=O)CC1 + hydrogen atom ([H]) | 91.0 |
| C-H | CSN1[CH]CC(NC(C)=O)C1 + hydrogen atom ([H]) | 91.9 |
| C-H | CSN1CC[C](NC(C)=O)C1 + hydrogen atom ([H]) | 93.9 |
| C-H | [CH2]SN1CCC(NC(C)=O)C1 + hydrogen atom ([H]) | 94.3 |
| C-N | CSN1C[CH]CC1 + CC([NH])=O | 94.5 |
| C-N | CSN1CCC([NH])C1 + acetyl radical (C[C]=O) | 96.2 |
| C-H | CSN1C[CH]C(NC(C)=O)C1 + hydrogen atom ([H]) | 98.1 |
| C-H | [CH2]C(=O)NC1CCN(SC)C1 + hydrogen atom ([H]) | 98.4 |
| N-H | CSN1CCC([N]C(C)=O)C1 + hydrogen atom ([H]) | 107.9 |